**Bond dissociation enthalpy by substituent (computed, isolated molecules, 298.15 K, from a machine-learned potential, ±0.02 eV)**

{"substituent": "H", "molecule": "CCCOC(=O)CN", "product": "CC[CH]OC(=O)CN + [H]", "bond_dissociation_enthalpy_ev": 4.262}
{"substituent": "tert-butyl", "molecule": "CCCOC(=O)C(N)C(C)(C)C", "product": "CC[CH]OC(=O)C(N)C(C)(C)C + [H]", "bond_dissociation_enthalpy_ev": 4.266}
{"substituent": "benzyl", "molecule": "CCCOC(=O)C(N)Cc1ccccc1", "product": "CC[CH]OC(=O)C(N)Cc1ccccc1 + [H]", "bond_dissociation_enthalpy_ev": 4.272}
{"substituent": "fluoro", "molecule": "CCCOC(=O)C(N)F", "product": "CC[CH]OC(=O)C(N)F + [H]", "bond_dissociation_enthalpy_ev": 4.281}
{"substituent": "acetamido", "molecule": "CCCOC(=O)C(N)NC(C)=O", "product": "CC[CH]OC(=O)C(N)NC(C)=O + [H]", "bond_dissociation_enthalpy_ev": 4.287}
{"substituent": "phenyl", "molecule": "CCCOC(=O)C(N)c1ccccc1", "product": "CC[CH]OC(=O)C(N)c1ccccc1 + [H]", "bond_dissociation_enthalpy_ev": 4.298}
{"substituent": "isopropyl", "molecule": "CCCOC(=O)C(N)C(C)C", "product": "CC[CH]OC(=O)C(N)C(C)C + [H]", "bond_dissociation_enthalpy_ev": 4.300}
{"substituent": "bromo", "molecule": "CCCOC(=O)C(N)Br", "product": "CC[CH]OC(=O)C(N)Br + [H]", "bond_dissociation_enthalpy_ev": 4.301}

{"substituent": "methoxy", "molecule": "COc1ccc(Br)cc1", "product": "COc1c[c]c(Br)cc1 + [H]", "bond_dissociation_enthalpy_ev": 4.933}
{"substituent": "acetyl", "molecule": "CC(=O)c1ccc(Br)cc1", "product": "CC(=O)c1c[c]c(Br)cc1 + [H]", "bond_dissociation_enthalpy_ev": 4.946}
{"substituent": "bromo", "molecule": "Brc1ccc(Br)cc1", "product": "Brc1[c]cc(Br)cc1 + [H]", "bond_dissociation_enthalpy_ev": 4.950}
{"substituent": "chloro", "molecule": "Clc1ccc(Br)cc1", "product": "Clc1c[c]c(Br)cc1 + [H]", "bond_dissociation_enthalpy_ev": 4.954}
{"substituent": "azido", "molecule": "[N-]=[N+]=Nc1ccc(Br)cc1", "product": "[N-]=[N+]=Nc1c[c]c(Br)cc1 + [H]", "bond_dissociation_enthalpy_ev": 4.957}
{"substituent": "fluoro", "molecule": "Fc1ccc(Br)cc1", "product": "Fc1c[c]c(Br)cc1 + [H]", "bond_dissociation_enthalpy_ev": 4.958}
{"substituent": "methylsulfonyloxy", "molecule": "CS(=O)(=O)Oc1ccc(Br)cc1", "product": "CS(=O)(=O)Oc1c[c]c(Br)cc1 + [H]", "bond_dissociation_enthalpy_ev": 4.962}
{"substituent": "azidocarbonyl", "molecule": "[N-]=[N+]=NC(=O)c1ccc(Br)cc1", "product": "[N-]=[N+]=NC(=O)c1c[c]c(Br)cc1 + [H]", "bond_dissociation_enthalpy_ev": 4.964}